Calculated acidities (isolated molecules, 298.15 K, from a machine-learned potential, ±0.5 kcal/mol)

**C=Cc1coc(CN)n1**

ion formed,atom,deprotonation enthalpy (kcal/mol)
C=Cc1coc(C[NH-])n1,N,387.8

**C=Cc1coc(N)n1**

ion formed,atom,deprotonation enthalpy (kcal/mol)
C=Cc1coc([NH-])n1,N,354.0

**C=Cc1coc(O)n1**

ion formed,atom,deprotonation enthalpy (kcal/mol)
C=Cc1coc([O-])n1,O,330.7